**Bond lengths and angles, calculated (isolated molecules, atoms numbered as in the SMILES, hydrogens last)**

CC(C)(C)c1ccccn1

bond: length (Å)
C1-C2: 1.525
C2-C3: 1.531
C2-C4: 1.531
C2-C5: 1.521
C5:C6: 1.395
C6:C7: 1.389
C7:C8: 1.386
C8:C9: 1.390
C9:N10: 1.332
N10:C5: 1.342

angle: value (degrees)
C1-C2-C3: 109.1
C1-C2-C4: 109.1
C1-C2-C5: 112.3
C3-C2-C4: 109.3
C3-C2-C5: 108.5
C4-C2-C5: 108.5
C2-C5-C6: 123.3
C2-C5-N10: 115.2
C6-C5-N10: 121.5
C5-C6-C7: 119.4
C6-C7-C8: 119.0
C7-C8-C9: 117.8
C8-C9-N10: 123.8
C9-N10-C5: 118.5

CC(C)(C)c1cccnc1

bond: length (Å)
C1-C2: 1.526
C2-C3: 1.533
C2-C4: 1.533
C2-C5: 1.522
C5:C6: 1.391
C6:C7: 1.391
C7:C8: 1.385
C8:N9: 1.337
N9:C10: 1.332
C10:C5: 1.400

angle: value (degrees)
C1-C2-C3: 108.4
C1-C2-C4: 108.4
C1-C2-C5: 111.8
C3-C2-C4: 109.4
C3-C2-C5: 109.4
C4-C2-C5: 109.4
C2-C5-C6: 123.7
C2-C5-C10: 120.0
C6-C5-C10: 116.3
C5-C6-C7: 119.6
C6-C7-C8: 118.9
C7-C8-N9: 123.0
C8-N9-C10: 117.1
N9-C10-C5: 125.1

CC(C)(C)c1cccnc1-c1ccncc1

bond: length (Å)
C1-C2: 1.534
C2-C3: 1.533
C2-C4: 1.532
C2-C5: 1.536
C5:C6: 1.398
C6:C7: 1.386
C7:C8: 1.383
C8:N9: 1.331
N9:C10: 1.341
C10-C11: 1.494
C11:C12: 1.390
C12:C13: 1.391
C13:N14: 1.334
N14:C15: 1.337
C15:C16: 1.388
C10:C5: 1.413
C16:C11: 1.392

angle: value (degrees)
C1-C2-C3: 109.7
C1-C2-C4: 106.8
C1-C2-C5: 111.6
C3-C2-C4: 107.1
C3-C2-C5: 110.4
C4-C2-C5: 111.2
C2-C5-C6: 119.9
C2-C5-C10: 124.8
C6-C5-C10: 115.3
C5-C6-C7: 121.5
C6-C7-C8: 118.2
C7-C8-N9: 122.5
C8-N9-C10: 119.1
N9-C10-C11: 110.8